# Tautomers, calculated (isolated molecules, 298.15 K, from a machine-learned potential, ±0.4 kcal/mol)

tautomer A,tautomer B,ΔH (A to B) (kcal/mol),ΔG (A to B) (kcal/mol)
CNC(=O)C(N)C=O,CN=C(O)C(N)C=O,13.5,13.8
CNC(=O)C(N)C=O,CN=C(O)C(=N)CO,15.4,15.7
CNC(=O)C(N)C=O,CN=C(O)C(N)=CO,11.2,12.3
CNC(=O)C(N)C=O,CNC(O)=C(N)C=O,7.9,8.7
CNC(=O)C(N)CCO,CNC(O)C(=N)CCO,23.5,23.8
CNC(=O)C(N)CCO,CNC(O)C(N)=CCO,26.5,26.5
CNC(=O)C(N)CCO,CN=C(O)C(N)CCO,14.4,14.2
CNC(=O)C(N)CCO,CNC(O)=C(N)CCO,26.8,26.4
CNC(=O)C(N)CN,CNC(O)C(=N)CN,23.3,23.7
CNC(=O)C(N)CN,CNC(O)=C(N)CN,26.7,26.8
CNC(=O)C(N)CN,CNC(O)C(N)=CN,24.6,24.8
CNC(=O)C(N)CN,CNC(O)C(N)C=N,26.7,27.0